Distorted molecules, calculated positions (Å), relaxed positions (Å), forces (eV/Å, ±0.009) and work on the way back, half of force times distance (eV). Atoms in the order of the SMILES, hydrogens last

C[S@@](=O)C[C@@H](O)[C@@H](O)[Si](C)(C)C

C1: at (4.02, -0.71, 0.49); relaxed (4.02, -0.71, 0.49); force (-0.06, -0.07, 0.02); work (0.00)
S2: at (3.03, -0.37, -0.96); relaxed (3.03, -0.37, -0.96); force (-0.12, 0.01, -0.26); work (0.00)
O3: at (3.20, -1.54, -1.87); relaxed (3.20, -1.54, -1.87); force (-0.03, -0.02, 0.01); work (0.00)
C4: at (1.42, -0.55, -0.18); relaxed (1.42, -0.55, -0.18); force (0.47, -1.18, 1.58); work (0.00)
C5: at (0.32, -0.84, -1.11); relaxed (0.33, -0.67, -1.25); force (0.60, 6.83, -5.34); work (0.96)
O6: at (0.46, -1.89, -1.95); relaxed (0.46, -1.89, -1.95); force (0.01, -2.19, 0.07); work (0.00)
C7: at (-1.07, -0.69, -0.65); relaxed (-1.07, -0.69, -0.65); force (-0.43, -0.97, 0.80); work (0.00)
O8: at (-1.22, -1.85, 0.18); relaxed (-1.22, -1.85, 0.18); force (-0.92, -0.70, 0.74); work (0.00)
Si9: at (-1.66, 0.80, 0.36); relaxed (-1.66, 0.80, 0.36); force (0.15, 0.20, -0.01); work (0.00)
C10: at (-0.95, 0.77, 2.09); relaxed (-0.95, 0.77, 2.09); force (0.04, -0.01, -0.03); work (0.00)
C11: at (-3.52, 0.67, 0.46); relaxed (-3.52, 0.67, 0.46); force (0.01, -0.09, -0.02); work (0.00)
C12: at (-1.16, 2.37, -0.54); relaxed (-1.16, 2.37, -0.54); force (0.00, 0.01, 0.04); work (0.00)
H13: at (3.78, -1.71, 0.84); relaxed (3.78, -1.71, 0.84); force (0.01, 0.02, 0.00); work (0.00)
H14: at (3.80, 0.03, 1.26); relaxed (3.80, 0.03, 1.26); force (0.01, 0.02, 0.01); work (0.00)
H15: at (5.06, -0.65, 0.20); relaxed (5.06, -0.65, 0.20); force (-0.03, 0.02, -0.02); work (0.00)
H16: at (1.28, 0.34, 0.44); relaxed (1.28, 0.34, 0.44); force (-0.20, -0.07, -0.15); work (0.00)
H17: at (1.42, -1.44, 0.45); relaxed (1.42, -1.44, 0.45); force (0.64, 0.01, 0.59); work (0.00)
H18: at (0.41, 0.18, -1.93); relaxed (0.41, 0.18, -1.93); force (-0.22, -1.82, 1.90); work (0.00)
H19: at (1.40, -2.02, -2.16); relaxed (1.40, -2.02, -2.16); force (0.06, 0.04, 0.07); work (0.00)
H20: at (-1.74, -0.77, -1.51); relaxed (-1.74, -0.77, -1.51); force (0.21, 0.02, -0.06); work (0.00)
H21: at (-0.93, -2.59, -0.36); relaxed (-0.93, -2.59, -0.36); force (-0.13, -0.02, 0.06); work (0.00)
H22: at (-1.00, -0.24, 2.49); relaxed (-1.00, -0.24, 2.49); force (-0.01, -0.02, 0.02); work (0.00)
H23: at (-1.54, 1.42, 2.74); relaxed (-1.54, 1.42, 2.74); force (-0.01, 0.01, 0.00); work (0.00)
H24: at (0.08, 1.10, 2.14); relaxed (0.08, 1.10, 2.14); force (-0.03, 0.00, 0.00); work (0.00)
H25: at (-3.80, -0.28, 0.92); relaxed (-3.80, -0.28, 0.92); force (-0.01, 0.01, -0.01); work (0.00)
H26: at (-3.97, 0.71, -0.54); relaxed (-3.97, 0.71, -0.54); force (0.00, 0.00, -0.01); work (0.00)
H27: at (-3.94, 1.48, 1.05); relaxed (-3.94, 1.48, 1.05); force (0.02, 0.01, 0.00); work (0.00)
H28: at (-1.55, 3.25, -0.02); relaxed (-1.55, 3.25, -0.02); force (-0.02, 0.00, 0.01); work (0.00)
H29: at (-1.55, 2.38, -1.56); relaxed (-1.55, 2.38, -1.56); force (0.02, -0.01, 0.00); work (0.00)
H30: at (-0.07, 2.47, -0.60); relaxed (-0.07, 2.47, -0.60); force (-0.03, -0.03, -0.02); work (0.00)

Sum of the work: 0.96 eV. Energy above the relaxed shape: 1.09 eV

CO/C(Cc1ccc(F)cc1)=N/CS

C1: at (2.41, 1.05, 2.59); relaxed (2.41, 1.05, 2.59); force (-0.09, 0.09, 0.01); work (0.00)
O2: at (2.32, 0.52, 1.27); relaxed (2.32, 0.52, 1.27); force (-0.15, -0.29, -0.81); work (0.00)
C3: at (1.30, 0.99, 0.52); relaxed (1.30, 0.99, 0.52); force (-1.55, 1.38, 1.26); work (0.00)
C4: at (0.98, 0.46, -0.79); relaxed (1.27, 0.31, -0.83); force (7.84, -4.41, -0.20); work (1.47)
C5: at (0.12, -0.67, -0.94); relaxed (0.12, -0.67, -0.94); force (-2.45, -0.21, -0.10); work (0.00)
C6: at (-0.10, -1.61, 0.07); relaxed (-0.10, -1.61, 0.07); force (0.09, -0.05, 0.09); work (0.00)
C7: at (-1.16, -2.51, -0.01); relaxed (-1.16, -2.51, -0.01); force (0.12, -0.03, -0.09); work (0.00)
C8: at (-1.99, -2.45, -1.11); relaxed (-1.99, -2.45, -1.11); force (-0.03, -0.01, -0.02); work (0.00)
F9: at (-3.02, -3.30, -1.19); relaxed (-3.02, -3.30, -1.19); force (-0.03, 0.00, 0.01); work (0.00)
C10: at (-1.80, -1.53, -2.13); relaxed (-1.80, -1.53, -2.13); force (0.11, -0.12, -0.13); work (0.00)
C11: at (-0.74, -0.64, -2.03); relaxed (-0.74, -0.64, -2.03); force (-0.39, -0.43, -0.25); work (0.00)
N12: at (0.51, 1.87, 0.99); relaxed (0.51, 1.87, 0.99); force (0.03, 0.81, 1.02); work (0.00)
C13: at (-0.60, 2.32, 0.19); relaxed (-0.60, 2.32, 0.19); force (-0.09, 0.08, 0.12); work (0.00)
S14: at (-2.19, 1.69, 0.79); relaxed (-2.19, 1.69, 0.79); force (0.00, 0.02, 0.01); work (0.00)
H15: at (3.25, 0.54, 3.04); relaxed (3.25, 0.54, 3.04); force (0.01, -0.02, -0.03); work (0.00)
H16: at (2.58, 2.13, 2.55); relaxed (2.58, 2.13, 2.55); force (0.00, 0.00, -0.01); work (0.00)
H17: at (1.49, 0.87, 3.14); relaxed (1.49, 0.87, 3.14); force (0.01, 0.00, -0.02); work (0.00)
H18: at (2.22, -0.21, -0.95); relaxed (2.22, -0.21, -0.95); force (-2.71, 1.55, 0.23); work (0.00)
H19: at (1.19, 1.05, -1.62); relaxed (1.19, 1.05, -1.62); force (-0.58, 1.50, -1.28); work (0.00)
H20: at (0.56, -1.64, 0.93); relaxed (0.56, -1.64, 0.93); force (-0.03, 0.05, 0.04); work (0.00)
H21: at (-1.34, -3.24, 0.76); relaxed (-1.34, -3.24, 0.76); force (0.02, 0.01, -0.01); work (0.00)
H22: at (-2.48, -1.52, -2.97); relaxed (-2.48, -1.52, -2.97); force (0.00, 0.00, 0.00); work (0.00)
H23: at (-0.58, 0.09, -2.82); relaxed (-0.58, 0.09, -2.82); force (-0.06, 0.05, 0.09); work (0.00)
H24: at (-0.69, 3.40, 0.29); relaxed (-0.69, 3.40, 0.29); force (0.01, -0.01, 0.02); work (0.00)
H25: at (-0.52, 2.08, -0.87); relaxed (-0.52, 2.08, -0.87); force (-0.06, 0.07, 0.04); work (0.00)
H26: at (-2.02, 0.43, 0.37); relaxed (-2.02, 0.43, 0.37); force (0.00, -0.03, -0.01); work (0.00)

Sum of the work: 1.47 eV. Energy above the relaxed shape: 1.89 eV